Electron affinities of radicals, computed (gas phase, 298.15 K, from a machine-learned potential, ±2 kJ/mol)

{"radical": "C=CCN=C[CH]C#N", "anion": "C=CCN=C[CH-]C#N", "electron_affinity_kj_per_mol": 228.7}
{"radical": "[CH2]S(=O)(=O)c1cscc1S(C)(=O)=O", "anion": "[CH2-]S(=O)(=O)c1cscc1S(C)(=O)=O", "electron_affinity_kj_per_mol": 254.2}
{"radical": "COC(=O)C1=CC(C2CC2)=N[N]1", "anion": "COC(=O)c1cc(C2CC2)n[n-]1", "electron_affinity_kj_per_mol": 307.5}